A relaxed molecule: calculated positions (bohr); atoms in the order of the SMILES, hydrogens last

23
C7H12O3S
C 3.335 0.521 -4.209
S 4.927 3.016 -2.526
C 2.580 4.406 -0.669
O 2.829 6.950 -0.526
C 0.644 3.337 0.607
C 0.319 0.660 1.161
O 1.945 -0.939 0.764
C -2.193 -0.014 2.367
C -2.481 -2.790 3.065
C -3.280 -4.454 0.864
O -1.675 -4.232 -1.268
H 4.261 0.417 -6.040
H 1.357 1.014 -4.457
H 3.499 -1.249 -3.197
H 3.902 7.501 -1.892
H -0.728 4.638 1.387
H -2.390 1.186 4.037
H -3.688 0.581 1.067
H -0.699 -3.479 3.844
H -3.902 -2.979 4.546
H -3.361 -6.422 1.497
H -5.172 -3.923 0.236
H -0.031 -3.746 -0.656

Bonds of each atom but hydrogen, with their lengths:
C1: S2 3.405, H12 2.054, H13 2.054, H14 2.045
S2: C1 3.405, C3 3.300
C3: S2 3.300, O4 2.560, C5 2.553
O4: C3 2.560, H15 1.822
C5: C3 2.553, C6 2.753, H16 2.045
C6: C5 2.753, O7 2.315, C8 2.867
O7: C6 2.315
C8: C6 2.867, C9 2.877, H17 2.066, H18 2.069
C9: C8 2.877, C10 2.873, H19 2.063, H20 2.061
C10: C9 2.873, O11 2.678, H21 2.069, H22 2.063
O11: C10 2.678, H23 1.820

Double bonds: C3=C5, C6=O7

SMILES: CS/C(O)=C\C(=O)CCCO